One bond to hydrogen stretched or pressed: calculated positions (pm) and forces (nN, ±0.014); atoms in the order of the SMILES, hydrogens last

molecule,bond,relaxed length (pm),length (pm),"force on H, away from its neighbour (nN)",energy above the relaxed shape (zJ)
O=C(/C=C\Oc1ccccc1)OCc1cccs1,C13–H27,108.7,130.4,-6.415,86
CO[P@@](=O)(O)OCSC,C1–H12,108.8,100.1,5.987,24

## O=C(/C=C\Oc1ccccc1)OCc1cccs1

O1: at (75.5, 152.4, 9.6); force (0.021, -0.025, 0.033)
C2: at (140.1, 80.8, 82.0); force (-0.055, 0.054, -0.115)
C3: at (171.3, -61.0, 60.9); force (-0.007, 0.038, 0.024)
C4: at (131.6, -132.7, -45.0); force (0.016, 0.002, -0.006)
O5: at (63.9, -80.8, -149.0); force (-0.002, -0.012, 0.021)
C6: at (3.2, -169.1, -235.7); force (-0.021, -0.012, -0.037)
C7: at (-56.4, -286.8, -192.4); force (0.017, 0.040, 0.014)
C8: at (-118.6, -369.2, -285.9); force (-0.007, -0.024, -0.007)
C9: at (-122.4, -333.4, -420.0); force (-0.011, -0.007, -0.022)
C10: at (-63.9, -214.0, -461.2); force (0.008, -0.002, 0.035)
C11: at (-0.7, -131.4, -369.3); force (-0.008, -0.024, -0.004)
O12: at (195.6, 122.7, 198.3); force (0.126, 0.263, 0.323)
C13: at (166.5, 259.3, 233.4); force (4.167, 1.295, 3.277)
C14: at (34.8, 272.0, 302.0); force (0.334, 0.017, 0.279)
C15: at (-87.4, 297.0, 245.8); force (0.007, 0.047, -0.146)
C16: at (-192.4, 299.7, 341.3); force (-0.037, -0.019, -0.010)
C17: at (-147.8, 276.1, 468.4); force (-0.002, -0.018, 0.069)
S18: at (21.1, 250.9, 472.1); force (0.012, 0.007, -0.013)
H19: at (229.7, -111.1, 136.3); force (0.000, 0.003, -0.005)
H20: at (156.8, -237.8, -53.2); force (0.000, -0.004, -0.010)
H21: at (-56.8, -312.6, -87.5); force (0.000, -0.015, 0.014)
H22: at (-165.3, -460.9, -252.8); force (0.003, 0.012, -0.003)
H23: at (-171.3, -397.6, -491.9); force (0.007, 0.010, 0.014)
H24: at (-67.0, -185.2, -565.3); force (0.002, 0.004, -0.017)
H25: at (45.6, -38.4, -398.8); force (0.005, 0.018, -0.004)
H26: at (167.3, 320.1, 143.3); force (0.244, 0.067, 0.160)
H27: at (264.7, 294.6, 311.6); force (-4.837, -1.716, -3.849)
H28: at (-100.1, 311.2, 139.5); force (-0.006, -0.005, 0.039)
H29: at (-295.9, 318.1, 317.3); force (0.006, 0.003, -0.012)
H30: at (-205.2, 272.7, 559.5); force (0.016, 0.004, -0.045)

## CO[P@@](=O)(O)OCSC

C1: at (198.5, 91.3, -258.9); force (-4.444, -0.160, -3.511)
O2: at (78.5, 98.3, -180.6); force (-0.176, -0.003, 0.063)
P3: at (45.4, -21.9, -86.6); force (0.030, -0.001, -0.050)
O4: at (42.3, -156.2, -143.0); force (-0.010, 0.032, 0.010)
O5: at (152.5, -3.1, 29.0); force (0.010, -0.029, 0.038)
O6: at (-92.9, 29.0, -29.2); force (-0.015, -0.007, -0.003)
C7: at (-178.8, -68.8, 29.5); force (-0.015, -0.012, 0.002)
S8: at (-116.8, -135.7, 184.2); force (-0.014, 0.006, -0.006)
C9: at (-124.3, 14.7, 283.4); force (-0.001, -0.038, 0.037)
H10: at (197.5, 178.4, -323.5); force (-0.078, -0.037, -0.075)
H11: at (199.2, 0.3, -318.4); force (-0.085, 0.016, -0.078)
H12: at (278.7, 94.1, -199.0); force (4.768, 0.173, 3.617)
H13: at (153.5, -80.7, 86.1); force (-0.002, 0.024, -0.018)
H14: at (-191.3, -153.2, -38.0); force (-0.001, 0.016, 0.008)
H15: at (-273.4, -18.1, 46.1); force (0.022, -0.015, 0.000)
H16: at (-62.5, 92.2, 239.0); force (0.011, 0.015, -0.006)
H17: at (-85.9, -10.2, 382.0); force (-0.004, 0.014, -0.024)
H18: at (-227.1, 49.0, 292.7); force (0.005, 0.010, -0.007)